(AgBr)8 clusters (±0.5 kcal/mol), calculated

| isomer | shape | neighbours per atom | relative energy (kcal/mol) |
| --- | --- | --- | --- |
| A | round | 3.0 | 0 |
| B | compact | 2.5 | 2 |
| C | compact | 3.0 | 3 |

Isomer A (Å):
16
Ag8Br8
Ag     -0.720     -1.704      2.451
Br     -1.853      2.348      1.507
Br      0.504     -4.015      0.820
Ag     -1.080     -2.597     -0.472
Br      1.543     -0.851      3.202
Br      2.740     -1.025     -1.624
Br      2.160      3.079      1.141
Br     -2.207     -1.025     -2.102
Br      0.679      2.317     -2.783
Ag      0.515      1.176      1.980
Br     -3.103     -1.959      1.786
Ag     -2.170      0.065      0.351
Ag      1.661     -1.628      0.643
Ag     -0.383      2.512     -0.543
Ag      2.408      1.213     -0.486
Ag      0.228     -0.179     -1.985

Neighbours:
Ag: 8 with 3 Br
Br: 8 with 3 Ag

Isomer B (Å):
Ag -2.025 -0.597 2.433
Br -1.128 2.497 2.079
Br 1.622 -1.670 -1.397
Ag -0.733 -2.568 -1.198
Br 0.080 -1.533 3.353
Br -2.664 -4.113 -0.863
Br 3.360 0.374 1.881
Br -1.992 0.006 -2.164
Br 2.276 2.525 -2.436
Ag 1.047 1.303 2.108
Br -4.246 -0.027 1.425
Ag -3.434 -2.033 0.206
Ag 1.027 -1.484 1.032
Ag -1.749 1.173 0.042
Ag 2.806 1.373 -0.324
Ag 0.345 0.970 -2.151

Neighbours:
Ag: 4 with 2 Br, 4 with 3 Br
Br: 4 with 2 Ag, 4 with 3 Ag

Isomer C (Å):
Ag (-0.06, -2.91, -0.14); Ag (-0.00, 1.07, 1.72); Br (4.30, 0.33, 2.53); Br (0.03, -1.50, 2.38); Ag (2.45, 1.87, 3.01); Br (1.22, 1.50, -0.75); Ag (-1.26, 1.09, -0.97); Br (2.31, -2.44, -0.94); Br (-2.53, -3.55, -0.24); Ag (2.50, -0.52, 0.93); Ag (-2.07, -0.93, 1.07); Ag (-2.19, -1.71, -1.92); Ag (0.72, -0.90, -2.23); Br (0.33, 3.12, 3.22); Br (-1.24, -0.20, -3.70); Br (-3.63, 0.56, -0.27)

Neighbours:
Ag: 6 with 3 Br, 1 with 2 Br, 1 with 4 Br
Br: 4 with 3 Ag, 2 with 2 Ag, 2 with 4 Ag

---

(KI)5 clusters (±0.5 kcal/mol)

| isomer | shape | neighbours per atom | relative energy (kcal/mol) |
| --- | --- | --- | --- |
| A | compact | 3.4 | 0 |
| B | compact | 3.0 | 1 |
| C | compact | 3.2 | 2 |
| D | compact | 3.0 | 3 |

Isomer A (Å):
10
K5I5
K       2.856     -1.553     -1.135
I      -3.513     -0.104     -0.636
K      -1.589     -2.735     -0.604
K      -2.234      0.901      2.188
I       0.310     -1.946     -3.132
I       0.620     -1.028      1.519
I      -0.653      3.525      1.074
K      -0.358      1.221     -1.633
I       3.169      1.678     -1.433
K       2.217      2.093      1.655

Neighbours:
I: 4 with 3 K, 1 with 5 K
K: 4 with 3 I, 1 with 5 I

Isomer B (Å):
10
K5I5
K      -1.863     -3.505     -0.662
I       3.450     -0.444     -0.941
K      -2.545      0.980      0.185
K       0.639      0.475     -2.595
I       0.524     -5.693     -0.692
I      -2.482     -0.841     -2.579
K       1.861      1.276      1.399
K       2.277     -3.233      0.477
I      -0.409     -1.269      1.634
I      -0.108      3.085     -0.534

Neighbours:
I: 3 with 3 K, 1 with 2 K, 1 with 4 K
K: 5 with 3 I

Isomer C (Å):
K (-2.67, 3.50, -1.73); I (-0.82, 4.67, 0.77); I (0.91, -0.19, 0.43); K (-1.55, 1.78, 2.33); K (-1.88, -1.97, 1.52); I (-3.34, 0.36, -0.59); K (-0.69, -0.33, -2.51); I (-0.03, 2.68, -3.65); K (1.60, 2.95, -0.72); I (-2.40, -0.62, 4.38)

Neighbours:
I: 2 with 3 K, 2 with 4 K, 1 with 2 K
K: 4 with 3 I, 1 with 4 I

---

(MgCl2)5 clusters (from a machine-learned potential, ±0.05 eV)

isomer  shape    neighbours per atom  relative energy (eV)
A       long     2.8                  0.0
B       long     2.4                  0.2
C       long     2.7                  0.2
D       long     2.7                  0.3
E       compact  2.8                  0.4

Isomer A (Å):
Cl (0.41, 5.66, -1.30); Cl (0.92, -1.52, -1.27); Mg (0.09, 3.77, -0.26); Cl (-0.04, 1.62, -1.58); Cl (-2.87, -0.89, -0.95); Mg (2.12, -2.96, 0.43); Cl (-0.09, -3.66, 1.21); Cl (3.48, -4.52, -0.26); Cl (2.81, -0.93, 1.44); Cl (1.73, 2.67, 1.07); Cl (-0.72, -0.01, 1.50); Mg (-1.95, 1.15, -0.24); Mg (-1.01, -1.93, 0.06); Mg (1.38, 0.51, 0.27); Cl (-2.17, 3.28, 0.54)

Neighbours:
Cl: 5 with 2 Mg, 3 with 3 Mg, 2 with 1 Mg
Mg: 4 with 4 Cl, 1 with 5 Cl

Isomer B (Å):
atom,x,y,z
Mg,1.920,-1.407,0.530
Mg,-4.224,5.770,-1.229
Cl,-2.482,5.496,0.302
Cl,0.211,-1.126,-1.045
Mg,3.912,-3.832,1.205
Cl,4.058,-2.002,-0.237
Cl,-0.024,2.869,-1.504
Cl,1.637,0.722,1.460
Cl,-2.229,1.513,0.737
Mg,-0.098,0.995,-0.095
Cl,1.785,-3.255,1.973
Cl,-5.619,7.389,-1.605
Cl,5.263,-5.466,1.667
Cl,-3.899,3.676,-2.206
Mg,-2.149,3.384,-0.667

Neighbours:
Cl: 8 with 2 Mg, 2 with 1 Mg
Mg: 3 with 4 Cl, 2 with 3 Cl

Isomer C (Å):
Cl 0.710 0.052 4.486
Mg 1.311 0.537 2.251
Cl -2.984 0.135 -1.368
Cl -0.861 -0.936 1.453
Cl 3.331 1.801 7.127
Mg -1.554 -1.284 -2.704
Mg 0.632 -1.813 -0.193
Mg 2.556 1.307 5.156
Cl 0.099 2.296 1.114
Cl 3.196 1.809 2.988
Cl -1.847 -1.411 -4.862
Cl -0.690 -3.181 -1.479
Cl 0.397 0.034 -1.759
Cl 2.488 -1.175 1.007
Mg -1.198 0.842 -0.109

Neighbours:
Cl: 6 with 2 Mg, 2 with 3 Mg, 2 with 1 Mg
Mg: 3 with 4 Cl, 1 with 5 Cl, 1 with 3 Cl